# Conformers, computed (gas phase, atoms numbered as in the SMILES, hydrogens last, machine-learned potential, ±0.4 kJ/mol)

## C=C[C@H](CO)C[C@H](C=C)c1ccc(C)cc1

| conformer | shape | ΔE (kJ/mol) |
| --- | --- | --- |
| 1 | C1-C2-C3-C4 -105°; C2-C3-C4-O5 63°; C3-C4-O5-H23 -51°; C2-C3-C6-C7 -60°; C3-C6-C7-C8 -64° | 0.0 |
| 2 | C1-C2-C3-C4 -123°; C2-C3-C4-O5 -69°; C3-C4-O5-H23 174°; C2-C3-C6-C7 179°; C3-C6-C7-C8 -178° | 1.5 |
| 3 | C1-C2-C3-C4 20°; C2-C3-C4-O5 62°; C3-C4-O5-H23 -49°; C2-C3-C6-C7 -168°; C3-C6-C7-C8 -179° | 2.8 |
| 4 | C1-C2-C3-C4 -116°; C2-C3-C4-O5 173°; C3-C4-O5-H23 -53°; C2-C3-C6-C7 -173°; C3-C6-C7-C8 175° | 3.3 |
| 5 | C1-C2-C3-C4 -120°; C2-C3-C4-O5 63°; C3-C4-O5-H23 -179°; C2-C3-C6-C7 -65°; C3-C6-C7-C8 -65° | 5.2 |

## C=C[C@H](CO)C[C@@H](C=C)c1ccc(C)cc1

| conformer | shape | ΔE (kJ/mol) |
| --- | --- | --- |
| 1 | C1-C2-C3-C4 -113°; C2-C3-C4-O5 179°; C3-C4-O5-H23 -176°; C2-C3-C6-C7 -63°; C3-C6-C7-C8 178° | 0.0 |
| 2 | C1-C2-C3-C4 -119°; C2-C3-C4-O5 -64°; C3-C4-O5-H23 176°; C2-C3-C6-C7 -65°; C3-C6-C7-C8 178° | 0.9 |
| 3 | C1-C2-C3-C4 114°; C2-C3-C4-O5 -69°; C3-C4-O5-H23 52°; C2-C3-C6-C7 -177°; C3-C6-C7-C8 57° | 1.2 |
| 4 | C1-C2-C3-C4 -120°; C2-C3-C4-O5 62°; C3-C4-O5-H23 -179°; C2-C3-C6-C7 -63°; C3-C6-C7-C8 178° | 3.7 |
| 5 | C1-C2-C3-C4 -99°; C2-C3-C4-O5 60°; C3-C4-O5-H23 -47°; C2-C3-C6-C7 -86°; C3-C6-C7-C8 -74° | 4.2 |

## O=C(Cl)COc1ccccc1

| conformer | shape | ΔE (kJ/mol) |
| --- | --- | --- |
| 1 | O1-C2-C4-O5 -3°; C2-C4-O5-C6 -78°; C4-O5-C6-C7 6° | 0.0 |
| 2 | O1-C2-C4-O5 -154°; C2-C4-O5-C6 70°; C4-O5-C6-C7 180° | 3.4 |
| 3 | O1-C2-C4-O5 0°; C2-C4-O5-C6 180°; C4-O5-C6-C7 0° | 4.2 |
| 4 | O1-C2-C4-O5 0°; C2-C4-O5-C6 -80°; C4-O5-C6-C7 -64° | 5.8 |
| 5 | O1-C2-C4-O5 -148°; C2-C4-O5-C6 -174°; C4-O5-C6-C7 177° | 9.8 |

## Cc1ccc(C[C@H](O)c2ccncc2)cc1

| conformer | shape | ΔE (kJ/mol) |
| --- | --- | --- |
| 1 | C4-C5-C6-C7 -82°; C5-C6-C7-O8 -59°; C6-C7-O8-H25 51°; C6-C7-C9-C10 -80° | 0.0 |
| 2 | C4-C5-C6-C7 -93°; C5-C6-C7-O8 57°; C6-C7-O8-H25 -45°; C6-C7-C9-C10 112° | 0.8 |
| 3 | C4-C5-C6-C7 -93°; C5-C6-C7-O8 -175°; C6-C7-O8-H25 -177°; C6-C7-C9-C10 -96° | 0.8 |
| 4 | C4-C5-C6-C7 -93°; C5-C6-C7-O8 -174°; C6-C7-O8-H25 -178°; C6-C7-C9-C10 82° | 1.0 |
| 5 | C4-C5-C6-C7 -97°; C5-C6-C7-O8 -177°; C6-C7-O8-H25 54°; C6-C7-C9-C10 89° | 4.7 |

## CS(=O)(=O)C/N=C/CCl

| conformer | shape | ΔE (kJ/mol) |
| --- | --- | --- |
| 1 | C1-S2-C5-N6 -60°; S2-C5-N6-C7 -96°; N6-C7-C8-Cl9 127° | 0.0 |
| 2 | C1-S2-C5-N6 56°; S2-C5-N6-C7 94°; N6-C7-C8-Cl9 121° | 3.2 |
| 3 | C1-S2-C5-N6 177°; S2-C5-N6-C7 -89°; N6-C7-C8-Cl9 126° | 13.0 |
| 4 | C1-S2-C5-N6 -174°; S2-C5-N6-C7 -13°; N6-C7-C8-Cl9 122° | 17.7 |
| 5 | C1-S2-C5-N6 178°; S2-C5-N6-C7 -96°; N6-C7-C8-Cl9 -130° | 18.0 |

## CS(=O)(=O)C/N=C\CCl

| conformer | shape | ΔE (kJ/mol) |
| --- | --- | --- |
| 1 | C1-S2-C5-N6 -59°; S2-C5-N6-C7 -84°; N6-C7-C8-Cl9 -133° | 0.0 |
| 2 | C1-S2-C5-N6 -57°; S2-C5-N6-C7 -93°; N6-C7-C8-Cl9 -87° | 2.2 |
| 3 | C1-S2-C5-N6 179°; S2-C5-N6-C7 -84°; N6-C7-C8-Cl9 -130° | 14.3 |